**Enthalpies of isomers (calculated, isolated molecules, 298.15 K, ±0.4 kcal/mol)**

C7H9F3O2:

isomer: enthalpy above the lowest of these (kcal/mol)
C=CCOC/C=C/OC(F)(F)F: 6.6
C=CCO[C@H](C=C)OC(F)(F)F: 0.0

C16H23NO2S:

CN(c1ccccc1)[C@H]1O[C@@H](CCO)S[C@H]2CCC[C@H]12: 0.0
CN(c1ccccc1)[C@H]1O[C@H](CCO)S[C@@H]2CCC[C@H]21: 7.0
CN(c1ccccc1)[C@H]1O[C@H](CCO)S[C@H]2CCC[C@H]12: 4.8
CN(c1ccccc1)[C@H]1O[C@H](CCO)S[C@H]2CCC[C@@H]12: 4.6